Reaction thermochemistry (calculated, gas phase, 298.15 K, ±0.03 eV):

reaction	type	ΔH (eV)	ΔG (eV)	log10 K
C=CCOCC=CC=O + O ⇌ C=CCOCC=CC(O)O	hydration of the carbonyl group	-0.128	0.358	-6.0